**Electron affinities of radicals (computed, gas phase, 298.15 K, from a machine-learned potential, ±0.5 kcal/mol)**

radical: anion; electron affinity (kcal/mol)
CCOC(=O)[C](N)O: CCOC(=O)[C-](N)O; 17.6
CCOC(=O)[C](N)OC: CCOC(=O)[C-](N)OC; 21.7
CCOC(=O)[C](N)S: CCOC(=O)[C-](N)S; 30.2
CCOC(=O)C([NH])O: CCOC(=O)C([NH-])O; 40.4
CCOC(=O)C(N)[O]: CCOC(=O)C(N)[O-]; 59.3
CCOC(=O)C(N)[S]: CCOC(=O)C(N)[S-]; 59.4